## Bond strengths (calculated, gas phase, 298.15 K, from a machine-learned potential, ±3 kJ/mol)

### N#CN(O)c1cn[nH]c1Br

| bond | radicals formed | bond dissociation enthalpy (kJ/mol) |
| --- | --- | --- |
| C-N | [C]#N + O[N]c1cn[nH]c1Br | 335.9 |
| N-O | N#C[N]c1cn[nH]c1Br + [OH] | 152.8 |
| C-N | N#C[N]O + Brc1[c]cn[nH]1 | 349.6 |
| C-Br | N#CN(O)c1[c][nH]nc1 + [Br] | 363.2 |
| O-H | N#CN([O])c1cn[nH]c1Br + [H] | 328.3 |
| C-H | N#CN(O)c1[c]n[nH]c1Br + [H] | 496.0 |
| N-H | N#CN(O)C1=C(Br)[N]N=C1 + [H] | 424.4 |

### N#CN(c1coc(OCO)n1)c1c(Br)c(F)cn1C(F)(F)F

| bond | radicals formed | bond dissociation enthalpy (kJ/mol) |
| --- | --- | --- |
| C-N | [C]#N + OCOc1nc([N]c2c(Br)c(F)cn2C(F)(F)F)co1 | 345.3 |
| C-N | N#C[N]c1c(Br)c(F)cn1C(F)(F)F + OCOc1n[c]co1 | 326.3 |
| C-O | N#CN(c1co[c]n1)c1c(Br)c(F)cn1C(F)(F)F + [O]CO | 478.3 |
| C-O | N#CN(c1coc([O])n1)c1c(Br)c(F)cn1C(F)(F)F + [CH2]O | 250.3 |
| C-O | [CH2]Oc1nc(N(C#N)c2c(Br)c(F)cn2C(F)(F)F)co1 + [OH] | 428.0 |
| C-N | N#C[N]c1coc(OCO)n1 + Fc1cn(C(F)(F)F)[c]c1Br | 341.1 |
| C-Br | N#CN(c1coc(OCO)n1)c1[c]c(F)cn1C(F)(F)F + [Br] | 370.0 |
| C-F | N#CN(c1coc(OCO)n1)c1c(Br)[c]cn1C(F)(F)F + [F] | 531.6 |
| C-N | N#CN(C1=C(Br)C(F)=C[N]1)c1coc(OCO)n1 + F[C](F)F | 316.1 |
| C-F | N#CN(c1coc(OCO)n1)c1c(Br)c(F)cn1[C](F)F + [F] | 519.7 |
| C-H | N#CN(c1[c]oc(OCO)n1)c1c(Br)c(F)cn1C(F)(F)F + [H] | 507.9 |
| C-H | N#CN(c1coc(O[CH]O)n1)c1c(Br)c(F)cn1C(F)(F)F + [H] | 412.9 |
| O-H | N#CN(c1coc(OC[O])n1)c1c(Br)c(F)cn1C(F)(F)F + [H] | 452.4 |
| C-H | N#CN(c1coc(OCO)n1)c1c(Br)c(F)[c]n1C(F)(F)F + [H] | 511.9 |